## Electron affinities of radicals (calculated, gas phase, 298.15 K, ±0.02 eV)

radical	anion	electron affinity (eV)
[O]N1CCN(Cl)CC1	[O-]N1CCN(Cl)CC1	0.947